## Calculated vibrations of CN(c1nnon1)[C@@H]1CCC[C@@H]2NCC[C@@H]21, C10H17N5O (gas phase, harmonic)

Frequencies (harmonic, cm-1): 36, 60, 84, 101, 126, 150, 169, 199, 213, 284, 294, 324, 332, 365, 406, 424, 496, 553, 597, 632, 646, 716, 732, 761, 801, 804, 813, 845, 882, 896, 913, 921, 925, 951, 987, 1000, 1012, 1051, 1053, 1064, 1076, 1105, 1120, 1130, 1148, 1155, 1185, 1190, 1230, 1238, 1251, 1267, 1286, 1292, 1312, 1332, 1347, 1350, 1356, 1365, 1370, 1381, 1401, 1410, 1432, 1465, 1471, 1492, 1494, 1497, 1502, 1509, 1513, 1527, 1532, 1649, 3023, 3032, 3033, 3037, 3040, 3042, 3054, 3059, 3064, 3084, 3089, 3095, 3097, 3116, 3130, 3168, 3524
Zero-point energy: 745.8 kJ/mol
Entropy at 298.15 K (vibrations below 60 cm^-1 counted as 60): 492.3 J/(mol K)
Rotational constants (GHz): 0.988, 0.339, 0.315